**Isomers of C7H6O2 (calculated, isolated molecules, 298.15 K, from a machine-learned potential, ±0.19 kcal/mol)**

| isomer | relative enthalpy (kcal/mol) |
| --- | --- |
| [O-]/[O+]=C\c1ccccc1 | 0.0 |
| [O-]/[O+]=C/c1ccccc1 | 0.9 |